A relaxed molecule: calculated positions (Å); atoms in the order of the SMILES, hydrogens last

[C-]#[N+]CCO:

C1: at (-2.48, 0.02, 0.50)
N2: at (-1.39, 0.42, 0.40)
C3: at (-0.03, 0.81, 0.23)
C4: at (0.84, -0.41, -0.02)
O5: at (0.48, -1.08, -1.20)
H6: at (0.03, 1.49, -0.63)
H7: at (0.29, 1.35, 1.12)
H8: at (0.79, -1.07, 0.85)
H9: at (1.87, -0.08, -0.14)
H10: at (-0.40, -1.44, -1.09)

Triple bond: C1#N2

Angles: C1–N2–C3 175°, N2–C3–C4 110°, C3–C4–O5 112°